# Conformers (computed, isolated molecules, atoms numbered as in the SMILES, hydrogens last, from a machine-learned potential, ±0.4 kJ/mol)

## CC#CCC(=O)C(=O)Cc1cccs1

conformer	shape	ΔE (kJ/mol)
1	C3-C4-C5-O6 114°; C4-C5-C7-O8 -35°; C5-C7-C9-C10 -69°; C7-C9-C10-C11 92°	0.00
2	C3-C4-C5-O6 114°; C4-C5-C7-O8 -33°; C5-C7-C9-C10 -70°; C7-C9-C10-C11 88°	0.32
3	C3-C4-C5-O6 115°; C4-C5-C7-O8 -36°; C5-C7-C9-C10 -73°; C7-C9-C10-C11 -86°	2.26
4	C3-C4-C5-O6 0°; C4-C5-C7-O8 15°; C5-C7-C9-C10 75°; C7-C9-C10-C11 -93°	5.66

## CC(=O)C(=O)CC(F)F

conformer	shape	ΔE (kJ/mol)
1	C1-C2-C4-O5 -3°; C2-C4-C6-C7 -166°; C4-C6-C7-F8 71°	0.00
2	C1-C2-C4-O5 8°; C2-C4-C6-C7 58°; C4-C6-C7-F8 166°	1.10

## CC(=O)C(=O)CC1CCC1

conformer	shape	ΔE (kJ/mol)
1	C1-C2-C4-O5 0°; C2-C4-C6-C7 -175°; C4-C6-C7-C8 175°	0.00
2	C1-C2-C4-O5 2°; C2-C4-C6-C7 78°; C4-C6-C7-C8 169°	1.13
3	C1-C2-C4-O5 2°; C2-C4-C6-C7 91°; C4-C6-C7-C8 -70°	1.79
4	C1-C2-C4-O5 0°; C2-C4-C6-C7 -178°; C4-C6-C7-C8 173°	3.20

## CC(=O)C(=O)C[C@H]1CO1

conformer	shape	ΔE (kJ/mol)
1	C1-C2-C4-O5 -21°; C2-C4-C6-C7 -85°; C4-C6-C7-C8 -45°	0.00
2	C1-C2-C4-O5 3°; C2-C4-C6-C7 168°; C4-C6-C7-C8 -151°	2.12
3	C1-C2-C4-O5 -1°; C2-C4-C6-C7 180°; C4-C6-C7-C8 94°	2.36
4	C1-C2-C4-O5 -12°; C2-C4-C6-C7 -61°; C4-C6-C7-C8 -133°	2.95
5	C1-C2-C4-O5 2°; C2-C4-C6-C7 -88°; C4-C6-C7-C8 93°	3.03

## CC(=O)C(=O)CCCl

conformer	shape	ΔE (kJ/mol)
1	C1-C2-C4-O5 -1°; C2-C4-C6-C7 -179°; C4-C6-C7-Cl8 -179°	0.00
2	C1-C2-C4-O5 5°; C2-C4-C6-C7 163°; C4-C6-C7-Cl8 -72°	0.46
3	C1-C2-C4-O5 -22°; C2-C4-C6-C7 -52°; C4-C6-C7-Cl8 -51°	0.99
4	C1-C2-C4-O5 5°; C2-C4-C6-C7 -79°; C4-C6-C7-Cl8 -178°	5.45

## CC(=O)C(=O)CCO

conformer	shape	ΔE (kJ/mol)
1	C1-C2-C4-O5 2°; C2-C4-C6-C7 -176°; C4-C6-C7-O8 -64°; C6-C7-O8-H16 68°; hydrogen bond O8-H···O5 2.21 Å	0.00
2	C1-C2-C4-O5 7°; C2-C4-C6-C7 -66°; C4-C6-C7-O8 93°; C6-C7-O8-H16 -51°; hydrogen bond O8-H···O3 1.92 Å	7.85
3	C1-C2-C4-O5 -17°; C2-C4-C6-C7 -63°; C4-C6-C7-O8 -47°; C6-C7-O8-H16 -61°	8.33
4	C1-C2-C4-O5 7°; C2-C4-C6-C7 154°; C4-C6-C7-O8 -71°; C6-C7-O8-H16 163°	8.97
5	C1-C2-C4-O5 0°; C2-C4-C6-C7 -180°; C4-C6-C7-O8 -180°; C6-C7-O8-H16 180°	9.09